Calculated positions (Å) and forces (eV/Å, ±0.009), distorted molecules. Atoms in the order of the SMILES, hydrogens last

**C=C(C)/C=C\c1ccco1**

Energy above the relaxed shape: 3.610 eV

{"atoms": ["C", "C", "C", "C", "C", "C", "C", "C", "C", "O", "H", "H", "H", "H", "H", "H", "H", "H", "H", "H"],
 "positions": [[0.486, -1.372, 1.635], [1.3, -1.185, 0.49], [1.928, -2.251, -0.179], [1.555, 0.299, 0.233], [0.796, 1.163, -0.137], [-0.507, 1.28, -0.268], [-1.679, 0.407, 0.044], [-2.727, 1.058, -0.559], [-2.411, 2.3, -1.103], [-1.072, 2.384, -0.886], [0.15, -2.328, 1.855], [-0.092, -0.611, 2.139], [1.852, -2.216, -1.145], [3.084, -2.151, -0.088], [1.679, -3.174, 0.185], [2.706, 0.427, -0.019], [1.401, 2.198, -0.431], [-1.719, -0.607, 0.336], [-3.854, 0.753, -0.582], [-2.897, 3.245, -1.388]],
 "forces": [[1.346, 0.839, -3.316], [-3.912, 3.779, 5.533], [4.816, 0.555, 2.926], [9.866, -10.092, 0.965], [0.931, 10.996, -3.184], [-10.183, -1.292, -0.08], [3.15, 2.252, -1.886], [-5.556, 0.976, -0.835], [1.639, -1.579, 1.661], [2.068, 0.965, -0.112], [-0.199, -1.908, 0.584], [0.527, 0.499, -0.11], [-1.006, 0.138, -5.736], [-1.557, -0.171, 0.246], [-0.732, -2.254, 0.932], [-2.225, 0.092, 0.976], [-1.87, -2.372, 0.594], [0.325, -0.555, 0.623], [2.369, 0.167, 0.236], [0.204, -1.032, -0.017]]}

**C=C(C)c1ncccc1[N+](=O)[O-]**

Energy above the relaxed shape: 9.271 eV

{"atoms": ["C", "C", "C", "C", "N", "C", "C", "C", "C", "N", "O", "O", "H", "H", "H", "H", "H", "H", "H", "H"],
 "positions": [[1.789, 0.261, -1.551], [0.588, -0.045, -1.529], [-0.059, -1.082, -2.239], [-0.287, 0.101, -0.133], [-1.542, 0.592, -0.424], [-2.219, 1.062, 0.7], [-1.772, 0.84, 1.779], [-0.606, 0.578, 2.194], [0.142, 0.139, 1.103], [1.38, -0.682, 1.399], [1.776, -1.755, 0.912], [2.401, -0.016, 2.067], [2.433, 0.948, -0.909], [2.299, 0.117, -2.21], [0.598, -1.201, -3.22], [-0.487, -2.186, -1.983], [-1.14, -0.489, -2.769], [-3.343, 1.298, 0.482], [-2.534, 1.333, 2.747], [-0.295, 0.549, 3.366]],
 "forces": [[-1.635, 6.853, 12.426], [-6.701, -3.314, 7.242], [-3.716, -1.32, -7.57], [-1.724, 2.63, -6.755], [0.641, 0.792, 1.423], [-7.224, -0.152, -16.039], [-4.773, 3.824, 16.63], [7.166, -2.932, 3.723], [3.581, -2.736, 4.555], [7.265, 1.88, 1.316], [-3.04, 1.205, 0.085], [-4.649, -1.201, -1.518], [-1.802, -0.781, 0.127], [9.727, -3.798, -13.709], [-1.401, -0.297, 1.649], [1.494, 3.005, 0.486], [2.896, -1.923, 1.548], [2.421, -0.013, 0.437], [1.96, -1.681, -2.647], [-0.487, -0.043, -3.408]]}

**CS(=O)(=O)C/C(O)=C\c1ccccc1**

Energy above the relaxed shape: 1.836 eV

{"atoms": ["C", "S", "O", "O", "C", "C", "O", "C", "C", "C", "C", "C", "C", "C", "H", "H", "H", "H", "H", "H", "H", "H", "H", "H", "H", "H"],
 "positions": [[-2.483, -0.891, -0.899], [-1.969, 0.035, -2.206], [-2.902, 1.071, -2.446], [-1.675, -0.947, -3.321], [-0.412, 0.728, -1.71], [-0.54, 1.651, -0.53], [-1.307, 2.74, -0.832], [-0.047, 1.551, 0.661], [0.943, 0.412, 1.038], [0.638, -0.3, 2.18], [1.477, -1.267, 2.633], [2.607, -1.689, 1.89], [2.841, -0.89, 0.75], [2.044, 0.128, 0.328], [-3.386, -1.364, -1.131], [-1.605, -1.762, -0.656], [-2.559, -0.272, 0.128], [-0.041, 1.274, -2.623], [0.245, -0.092, -1.47], [-2.051, 2.533, -1.398], [-0.296, 2.136, 1.408], [-0.195, 0.004, 2.816], [1.266, -1.852, 3.507], [3.264, -2.422, 2.257], [3.793, -1.103, 0.139], [2.237, 0.664, -0.533]],
 "forces": [[3.303, -1.533, 5.322], [2.226, -3.371, -4.314], [-1.031, 1.463, -0.146], [-0.688, 2.705, 2.847], [0.773, 0.597, -0.138], [-1.932, 0.919, -2.983], [0.099, 0.83, 0.672], [3.879, -5.206, -0.916], [-3.636, 2.431, 0.386], [-0.57, 0.789, 1.004], [1.351, -2.316, -0.049], [-1.742, 3.044, -0.749], [3.714, -2.556, -0.614], [0.172, -0.695, 0.286], [-1.315, -0.627, -0.392], [-2.478, 2.377, -0.856], [0.031, -1.17, -2.523], [-0.396, -0.553, 0.856], [0.121, -0.36, -0.207], [-0.142, -0.365, -0.346], [-1.28, 3.112, 3.263], [0.049, -0.135, -0.365], [-0.311, 0.142, 0.479], [0.66, -0.786, 0.109], [-1.563, 0.277, 0.949], [0.707, 0.988, -1.572]]}

**C/C(=C\[Si](C)(C)C)C(C)(C)C**

Energy above the relaxed shape: 8.706 eV

{"atoms": ["C", "C", "C", "Si", "C", "C", "C", "C", "C", "C", "C", "H", "H", "H", "H", "H", "H", "H", "H", "H", "H", "H", "H", "H", "H", "H", "H", "H", "H", "H", "H", "H", "H"],
 "positions": [[-0.756, 1.63, -0.502], [-0.489, 0.308, 0.217], [0.266, -0.637, 0.1], [1.929, -0.525, -1.08], [3.039, -2.031, -0.765], [2.855, 1.157, -0.767], [1.323, -0.474, -2.847], [-1.827, 0.244, 1.47], [-1.986, 1.399, 2.147], [-1.306, -1.058, 2.16], [-3.117, -0.081, 0.58], [-0.139, 1.488, -1.385], [-1.737, 1.722, -0.889], [-0.304, 2.548, 0.057], [0.42, -1.385, 0.673], [3.793, -2.209, -1.361], [3.151, -1.891, 0.303], [2.239, -2.769, -1.063], [3.372, 1.128, 0.007], [3.88, 0.96, -1.601], [2.386, 2.029, -0.904], [1.927, -0.634, -3.507], [0.552, 0.305, -3.191], [0.728, -1.539, -3.117], [-0.97, 1.574, 2.699], [-2.141, 2.31, 1.592], [-2.704, 1.339, 2.765], [-0.348, -0.778, 2.729], [-2.21, -0.976, 2.867], [-1.415, -1.998, 1.842], [-3.797, -0.14, 1.391], [-3.276, 0.799, 0.076], [-3.0, -1.043, -0.091]],
 "forces": [[3.886, -0.393, -0.033], [-9.347, 7.999, 3.409], [7.707, -0.833, -6.234], [-1.242, 1.752, -0.032], [-6.402, 1.383, 1.903], [0.376, -5.267, -8.438], [-9.423, -1.056, 5.225], [3.756, -8.043, -9.229], [6.997, 4.985, 0.485], [-2.279, 6.373, 5.241], [2.965, -2.713, 1.296], [0.185, 0.759, -0.511], [-1.05, 0.36, 0.296], [-1.258, -1.615, -0.863], [0.05, -4.991, 4.107], [4.291, -0.487, -2.532], [0.627, -0.96, 0.173], [0.84, 0.093, 0.968], [4.19, -0.081, 7.444], [-3.098, 0.994, 1.831], [-1.675, 3.098, -0.878], [7.569, -0.708, -7.346], [1.322, -0.943, 0.797], [0.831, 2.379, 1.328], [-1.826, 0.087, -0.344], [-0.046, 0.041, -0.71], [-5.21, -0.291, 5.066], [-1.441, -0.916, -0.74], [1.462, -0.992, 0.653], [0.12, -3.121, -2.301], [-1.635, -0.68, 0.188], [-0.82, 1.696, -1.707], [-0.423, 2.091, 1.486]]}